Electron affinities of radicals (calculated, isolated molecules, 298.15 K, ±2 kJ/mol):

{"radical": "[CH2]C(=O)NC1CCC(c2ccc(F)cc2)CC1", "anion": "[CH2-]C(=O)NC1CCC(c2ccc(F)cc2)CC1", "electron_affinity_kj_per_mol": 162}
{"radical": "CCN1CCC(OC)[CH]C1=O", "anion": "CCN1CCC(OC)[CH-]C1=O", "electron_affinity_kj_per_mol": 173}
{"radical": "[CH2]C(=O)NCC(=O)COC", "anion": "[CH2-]C(=O)NCC(=O)COC", "electron_affinity_kj_per_mol": 181}
{"radical": "COCC(=O)[CH]NC(C)=O", "anion": "COCC(=O)[CH-]NC(C)=O", "electron_affinity_kj_per_mol": 184}
{"radical": "CO[CH]C(=O)CNC(C)=O", "anion": "CO[CH-]C(=O)CNC(C)=O", "electron_affinity_kj_per_mol": 185}
{"radical": "CS[CH]C(=O)C(=O)Cc1ccc(C(F)(F)F)cc1", "anion": "CS[CH-]C(=O)C(=O)Cc1ccc(C(F)(F)F)cc1", "electron_affinity_kj_per_mol": 245}
{"radical": "CC(=O)[N]C1CCC(c2ccc(F)cc2)CC1", "anion": "CC(=O)[N-]C1CCC(c2ccc(F)cc2)CC1", "electron_affinity_kj_per_mol": 279}
{"radical": "CSCC(=O)C(=O)[CH]c1ccc(C(F)(F)F)cc1", "anion": "CSCC(=O)C(=O)[CH-]c1ccc(C(F)(F)F)cc1", "electron_affinity_kj_per_mol": 285}
{"radical": "COCC(=O)C[N]C(C)=O", "anion": "COCC(=O)C[N-]C(C)=O", "electron_affinity_kj_per_mol": 307}